Distorted molecules, calculated positions (nm) and forces (kJ/mol/nm, ±9). Atoms in the order of the SMILES, hydrogens last

CC#CCN

Energy above the relaxed shape: 177.7 kJ/mol

Positions:
C1 0.1987 -0.0435 0.1420
C2 0.0958 -0.0107 0.0492
C3 0.0065 0.0103 -0.0374
C4 -0.0934 0.0433 -0.1249
N5 -0.2285 0.0322 -0.0756
H6 0.1770 -0.1110 0.2200
H7 0.2870 -0.0771 0.0877
H8 0.2296 0.0723 0.1939
H9 -0.0852 -0.0319 -0.2284
H10 -0.0816 0.1403 -0.1763
H11 -0.2464 -0.0774 -0.0379
H12 -0.2479 0.0897 -0.0012

Forces:
C1 2089 4179 747
C2 -4090 330 -3528
C3 5730 -1147 5159
C4 -2004 -963 -5375
N5 -969 -5454 -969
H6 -534 -589 748
H7 68 44 188
H8 -568 -3380 -1118
H9 -262 1703 2702
H10 69 -134 590
H11 677 3903 -1197
H12 -207 1506 2053

C[S@@](=O)/C=C\C=C\N

Energy above the relaxed shape: 33.2 kJ/mol

Positions:
C1 -0.1030 0.2416 -0.1642
S2 0.0241 0.1184 -0.1735
O3 0.1359 0.1678 -0.2530
C4 0.0767 0.1236 -0.0039
C5 0.0708 0.0205 0.0798
C6 0.0115 -0.1148 0.0518
C7 0.0134 -0.2035 0.1491
N8 -0.0433 -0.3273 0.1389
H9 -0.0536 0.3332 -0.1265
H10 -0.1463 0.2534 -0.2593
H11 -0.1810 0.2143 -0.0921
H12 0.1225 0.2223 0.0215
H13 0.1091 0.0363 0.1825
H14 -0.0269 -0.1315 -0.0416
H15 0.0492 -0.1795 0.2451
H16 -0.0560 -0.3625 0.0440
H17 -0.0060 -0.3995 0.1972

Forces:
C1 570 875 1858
S2 -687 -1917 717
O3 708 835 -656
C4 210 1578 -398
C5 -576 -1350 550
C6 1885 3261 1629
C7 -572 -920 -211
N8 -378 -1117 -656
H9 -379 -181 -441
H10 -328 269 -1193
H11 285 -234 -143
H12 -314 -907 -39
H13 -172 -191 -661
H14 -861 -558 -2060
H15 505 291 940
H16 -1 317 492
H17 106 -52 272